**Bonds broken and formed (computed, isolated molecules, 298.15 K, bond dissociation enthalpies in kJ/mol, ±2 kJ/mol)**

NCCCCO + BrBr -> Br + NC(Br)CCCO; broken H-C in NCCCCO 391.2, Br-Br in BrBr 192.5; formed H-Br in Br 364.7, C-Br in NC(Br)CCCO 288.5; ΔH 583.7 - 653.2 = -69.5 kJ/mol

CCc1cccc(C(=O)OCOC(C)=O)c1 + CCl -> CCc1cccc(C(=O)OC)c1 + CC(=O)OCCl; broken O-C in CCc1cccc(C(=O)OCOC(C)=O)c1 376.4, C-Cl in CCl 349.7; formed O-C in CCc1cccc(C(=O)OC)c1 365.3, C-Cl in CC(=O)OCCl 338.4; ΔH 726.1 - 703.7 = 22.4 kJ/mol

CSCC(=O)CC=O + BrBr -> CSCBr + O=CCC(=O)Br; broken C-C in CSCC(=O)CC=O 324.8, Br-Br in BrBr 192.5; formed C-Br in CSCBr 262.0, C-Br in O=CCC(=O)Br 285.2; ΔH 517.3 - 547.2 = -29.9 kJ/mol